Bond lengths and angles (computed, isolated molecules, atoms numbered as in the SMILES, hydrogens last):

C=C[C@H](OC/C=C/CF)Oc1ccccc1:

| bond | length (Å) |
| --- | --- |
| C1=C2 | 1.329 |
| C2-C3 | 1.498 |
| C3-O4 | 1.390 |
| O4-C5 | 1.427 |
| C5-C6 | 1.495 |
| C6=C7 | 1.330 |
| C7-C8 | 1.490 |
| C8-F9 | 1.384 |
| C3-O10 | 1.420 |
| O10-C11 | 1.365 |
| C11:C12 | 1.392 |
| C12:C13 | 1.394 |
| C13:C14 | 1.388 |
| C14:C15 | 1.394 |
| C15:C16 | 1.387 |
| C16:C11 | 1.395 |

| angle | value (degrees) |
| --- | --- |
| C1-C2-C3 | 123.8 |
| C2-C3-O4 | 107.7 |
| C2-C3-O10 | 111.8 |
| O4-C3-O10 | 108.8 |
| C3-O4-C5 | 113.9 |
| O4-C5-C6 | 113.9 |
| C5-C6-C7 | 122.6 |
| C6-C7-C8 | 124.7 |
| C7-C8-F9 | 111.3 |
| C3-O10-C11 | 118.3 |
| O10-C11-C12 | 123.6 |
| O10-C11-C16 | 116.1 |
| C12-C11-C16 | 120.3 |
| C11-C12-C13 | 119.3 |

C/C=C/[C@H]1CO1:

| bond | length (Å) |
| --- | --- |
| C1-C2 | 1.494 |
| C2=C3 | 1.332 |
| C3-C4 | 1.480 |
| C4-C5 | 1.468 |
| C5-O6 | 1.429 |
| O6-C4 | 1.426 |

| angle | value (degrees) |
| --- | --- |
| C1-C2-C3 | 124.2 |
| C2-C3-C4 | 123.7 |
| C3-C4-C5 | 121.6 |
| C3-C4-O6 | 117.0 |
| C5-C4-O6 | 59.2 |
| C4-C5-O6 | 58.9 |
| C5-O6-C4 | 61.9 |

NS(=O)(=O)c1ncc(CSc2cnc3c(n2)CC3)nn1:

| bond | length (Å) |
| --- | --- |
| N1-S2 | 1.620 |
| S2=O3 | 1.421 |
| S2=O4 | 1.421 |
| S2-C5 | 1.795 |
| C5:N6 | 1.337 |
| N6:C7 | 1.318 |
| C7:C8 | 1.406 |
| C8-C9 | 1.497 |
| C9-S10 | 1.807 |
| S10-C11 | 1.760 |
| C11:C12 | 1.412 |
| C12:N13 | 1.339 |
| N13:C14 | 1.326 |
| C14:C15 | 1.380 |
| C15:N16 | 1.326 |
| C15-C17 | 1.515 |
| C17-C18 | 1.582 |
| C8:N19 | 1.325 |
| N19:N20 | 1.338 |
| N20:C5 | 1.320 |
| N16:C11 | 1.343 |
| C18-C14 | 1.515 |

| angle | value (degrees) |
| --- | --- |
| N1-S2-O3 | 107.4 |
| N1-S2-O4 | 107.4 |
| N1-S2-C5 | 105.9 |
| O3-S2-O4 | 122.7 |
| O3-S2-C5 | 106.2 |
| O4-S2-C5 | 106.0 |
| S2-C5-N6 | 114.9 |
| S2-C5-N20 | 117.2 |
| N6-C5-N20 | 127.9 |
| C5-N6-C7 | 114.0 |
| N6-C7-C8 | 120.9 |
| C7-C8-C9 | 122.4 |
| C7-C8-N19 | 120.9 |
| C9-C8-N19 | 116.7 |

c1cnc(CCCc2ncsn2)nc1:

| bond | length (Å) |
| --- | --- |
| C1:C2 | 1.386 |
| C2:N3 | 1.333 |
| N3:C4 | 1.338 |
| C4-C5 | 1.502 |
| C5-C6 | 1.526 |
| C6-C7 | 1.531 |
| C7-C8 | 1.493 |
| C8:N9 | 1.373 |
| N9:C10 | 1.306 |
| C10:S11 | 1.703 |
| S11:N12 | 1.646 |
| C4:N13 | 1.338 |
| N13:C14 | 1.333 |
| C14:C1 | 1.386 |
| N12:C8 | 1.317 |

| angle | value (degrees) |
| --- | --- |
| C2-C1-C14 | 116.3 |
| C1-C2-N3 | 122.5 |
| C2-N3-C4 | 116.5 |
| N3-C4-C5 | 116.9 |
| N3-C4-N13 | 125.8 |
| C5-C4-N13 | 117.3 |
| C4-C5-C6 | 114.1 |
| C5-C6-C7 | 113.2 |
| C6-C7-C8 | 112.2 |
| C7-C8-N9 | 120.2 |
| C7-C8-N12 | 121.0 |
| N9-C8-N12 | 118.8 |
| C8-N9-C10 | 108.4 |
| N9-C10-S11 | 112.4 |

CS(=O)(=O)c1cccc(OC(F)(F)F)c1:

| bond | length (Å) |
| --- | --- |
| C1-S2 | 1.767 |
| S2=O3 | 1.432 |
| S2=O4 | 1.432 |
| S2-C5 | 1.769 |
| C5:C6 | 1.390 |
| C6:C7 | 1.390 |
| C7:C8 | 1.390 |
| C8:C9 | 1.387 |
| C9-O10 | 1.396 |
| O10-C11 | 1.352 |
| C11-F12 | 1.317 |
| C11-F13 | 1.330 |
| C11-F14 | 1.334 |
| C9:C15 | 1.384 |
| C15:C5 | 1.390 |

| angle | value (degrees) |
| --- | --- |
| C1-S2-O3 | 107.8 |
| C1-S2-O4 | 107.9 |
| C1-S2-C5 | 102.9 |
| O3-S2-O4 | 121.1 |
| O3-S2-C5 | 107.8 |
| O4-S2-C5 | 107.9 |
| S2-C5-C6 | 119.4 |
| S2-C5-C15 | 118.8 |
| C6-C5-C15 | 121.7 |
| C5-C6-C7 | 119.1 |
| C6-C7-C8 | 120.2 |
| C7-C8-C9 | 119.2 |
| C8-C9-O10 | 119.3 |
| C8-C9-C15 | 121.9 |

NC(=O)c1cccc2cc(CO)[nH]c12:

| bond | length (Å) |
| --- | --- |
| N1-C2 | 1.360 |
| C2=O3 | 1.225 |
| C2-C4 | 1.483 |
| C4:C5 | 1.392 |
| C5:C6 | 1.401 |
| C6:C7 | 1.386 |
| C7:C8 | 1.397 |
| C8:C9 | 1.432 |
| C9:C10 | 1.370 |
| C10-C11 | 1.488 |
| C11-O12 | 1.422 |
| C10:N13 | 1.376 |
| N13:C14 | 1.363 |
| C14:C4 | 1.402 |
| C14:C8 | 1.416 |

| angle | value (degrees) |
| --- | --- |
| N1-C2-O3 | 121.0 |
| N1-C2-C4 | 117.5 |
| O3-C2-C4 | 121.4 |
| C2-C4-C5 | 124.7 |
| C2-C4-C14 | 118.6 |
| C5-C4-C14 | 116.7 |
| C4-C5-C6 | 121.7 |
| C5-C6-C7 | 121.1 |
| C6-C7-C8 | 119.0 |
| C7-C8-C9 | 134.4 |
| C7-C8-C14 | 119.1 |
| C9-C8-C14 | 106.5 |
| C8-C9-C10 | 107.0 |
| C9-C10-C11 | 129.9 |